# Tautomers, calculated (isolated molecules, 298.15 K, ±0.5 kcal/mol)

tautomer A,tautomer B,ΔH (A to B) (kcal/mol),ΔG (A to B) (kcal/mol)
CC(=O)CNC(=O)C(N)OC(C)=O,C=C(O)CNC(O)C(=N)OC(=C)O,52.0,54.1
CC(=O)CNC(=O)C(N)OC(C)=O,CC(=O)CNC(O)=C(N)OC(C)=O,26.2,26.3
CC(=O)CNC(=O)C(N)OC(C)=O,C=C(O)OC(N)=C(O)NCC(C)=O,50.1,51.1
CC(=O)CNC(=O)C(N)OC(C)=O,C=C(O)OC(N)C(O)=NCC(C)=O,36.2,37.6
CN(C)CN(C)C(=O)CC(N)=O,CN(C)CN(C)C(O)=CC(=N)O,21.7,23.2
CN(C)CN(C)C(=O)CC(N)=O,CN(C)CN(C)C(O)=CC(N)=O,6.8,7.8
CN(C)CN(C)C(=O)CC(N)=O,CN(C)CN(C)C(=O)CC(=N)O,12.1,12.5
CN(C)CN(C)C(=O)CC(N)=O,CN(C)CN(C)C(=O)C=C(N)O,7.2,8.1
O=C(O)NB(O)O,OB(O)N=C(O)O,23.0,22.8
CS(=O)(=O)C1=CC1C=O,CS(=O)(=O)C1=CC1=CO,19.5,19.1
O=[N+]([O-])CCc1ccc(C(F)(F)F)cc1,[O-][N+](O)=CCc1ccc(C(F)(F)F)cc1,11.5,11.4
CC(C)(C)C1CC(=O)N([N+](=O)[O-])C1,CC(C)(C)C1C=C(O)N([N+](=O)[O-])C1,13.7,14.4
CC(=O)CC(=O)c1cccc(C(C)C)c1,CC(=O)C=C(O)c1cccc(C(C)C)c1,-2.7,-2.3
CC(=O)CC(=O)c1cccc(C(C)C)c1,CC(O)=CC(=O)c1cccc(C(C)C)c1,-3.0,-2.1
CC(=O)CC(=O)c1cccc(C(C)C)c1,C=C(O)C=C(O)c1cccc(C(C)C)c1,16.2,16.9
CC(=O)CC(=O)c1cccc(C(C)C)c1,C=C(O)CC(=O)c1cccc(C(C)C)c1,11.3,12.2
CC(=O)OC1CC1C=CC#N,C=C(O)OC1CC1C=CC#N,25.1,25.6
NCC(=O)NCc1cccs1,NC=C(O)NCc1cccs1,22.4,22.8
NCC(=O)NCc1cccs1,N=CC(O)NCc1cccs1,22.3,22.7
NCC(=O)NCc1cccs1,NCC(O)=NCc1cccs1,13.7,14.0
O=[N+]([O-])c1nc(S)c[nH]1,O=[N+]([O-])C1=NCC(S)=N1,14.6,15.2
O=[N+]([O-])c1nc(S)c[nH]1,O=[N+]([O-])C1=NC(=S)CN1,14.1,14.6
O=[N+]([O-])c1nc(S)c[nH]1,O=[N+]([O-])c1ncc(S)[nH]1,-0.3,0.3
O=[N+]([O-])c1nc(S)c[nH]1,O=[N+]([O-])C1=NCC(=S)N1,6.7,7.4
CC(=O)c1cccc(C(F)(F)F)n1,C=C(O)c1cccc(C(F)(F)F)n1,9.3,10.0